Conformers, calculated (gas phase, atoms numbered as in the SMILES, hydrogens last, ±0.4 kJ/mol)

**CC/C=C/C=N\C1CCC1**

conformer,shape,relative energy (kJ/mol)
1,C1-C2-C3-C4 -1°; C3-C4-C5-N6 180°; C5-N6-C7-C8 -79°,0.00
2,C1-C2-C3-C4 -120°; C3-C4-C5-N6 180°; C5-N6-C7-C8 -80°,0.57
3,C1-C2-C3-C4 -118°; C3-C4-C5-N6 -179°; C5-N6-C7-C8 -176°,0.62
4,C1-C2-C3-C4 0°; C3-C4-C5-N6 180°; C5-N6-C7-C8 178°,5.31
5,C1-C2-C3-C4 119°; C3-C4-C5-N6 180°; C5-N6-C7-C8 85°,5.82

**CC/C=C\C=N\C1CCC1**

conformer,shape,relative energy (kJ/mol)
1,C1-C2-C3-C4 119°; C3-C4-C5-N6 180°; C5-N6-C7-C8 128°,0.00
2,C1-C2-C3-C4 -111°; C3-C4-C5-N6 180°; C5-N6-C7-C8 -130°,0.09
3,C1-C2-C3-C4 -123°; C3-C4-C5-N6 -179°; C5-N6-C7-C8 -131°,3.08
4,C1-C2-C3-C4 -109°; C3-C4-C5-N6 180°; C5-N6-C7-C8 -133°,3.15
5,C1-C2-C3-C4 -110°; C3-C4-C5-N6 179°; C5-N6-C7-C8 -51°,12.61

**C[C@H]1CN[C@H]2NC[C@@H](S)C[C@@H]2[C@H]1O[C@H](Cl)C1CCCC1**

conformer,shape,relative energy (kJ/mol)
1,C7-C8-S9-H33 -65°; C11-C12-O13-C14 -120°; C12-O13-C14-Cl15 -68°; O13-C14-C16-C17 -60°; C1 on C2 axial; N6 on C5 equatorial; C10 on C11 equatorial; O13 on C12 equatorial; N4 on C5 equatorial; S9 on C8 axial; C12 on C11 equatorial,0.00
2,C7-C8-S9-H33 40°; C11-C12-O13-C14 -118°; C12-O13-C14-Cl15 -68°; O13-C14-C16-C17 -176°; C1 on C2 axial; N6 on C5 equatorial; C10 on C11 equatorial; O13 on C12 equatorial; N4 on C5 equatorial; S9 on C8 axial; C12 on C11 equatorial,1.34
3,C7-C8-S9-H33 170°; C11-C12-O13-C14 -127°; C12-O13-C14-Cl15 -70°; O13-C14-C16-C17 -63°; C1 on C2 axial; N6 on C5 equatorial; C10 on C11 equatorial; O13 on C12 equatorial; N4 on C5 equatorial; S9 on C8 axial; C12 on C11 equatorial,2.91
4,C7-C8-S9-H33 168°; C11-C12-O13-C14 -111°; C12-O13-C14-Cl15 -70°; O13-C14-C16-C17 56°; C1 on C2 axial; N6 on C5 equatorial; C10 on C11 equatorial; O13 on C12 equatorial; N4 on C5 equatorial; S9 on C8 axial; C12 on C11 equatorial,3.89
5,C7-C8-S9-H33 -157°; C11-C12-O13-C14 -114°; C12-O13-C14-Cl15 -68°; O13-C14-C16-C17 62°; C1 on C2 axial; N6 on C5 equatorial; C10 on C11 equatorial; O13 on C12 equatorial; N4 on C5 equatorial; S9 on C8 axial; C12 on C11 equatorial,14.14

**O=CC(=O)c1nnon1**

conformer,shape,relative energy (kJ/mol)
1,O1-C2-C3-O4 -179°; C2-C3-C5-N6 -179°,0.00
2,O1-C2-C3-O4 -159°; C2-C3-C5-N6 36°,2.00

10
O=CC(=O)c1nnon1 conformer 1, 0.00 kJ/mol
O -2.139 -0.536 -0.923
C -1.497 0.437 -1.208
C -0.136 0.775 -0.608
O 0.416 1.788 -0.962
C 0.496 -0.127 0.389
N 1.718 0.173 0.968
N 1.999 -0.753 1.752
O 0.941 -1.697 1.698
N 0.023 -1.258 0.828
H -1.820 1.198 -1.935

10
O=CC(=O)c1nnon1 conformer 2, 2.00 kJ/mol
O -1.195 1.147 1.556
C -0.322 0.376 1.852
C 0.313 -0.556 0.829
O 0.881 -1.554 1.196
C 0.148 -0.215 -0.610
N 0.130 1.072 -1.110
N 0.018 0.987 -2.352
O -0.055 -0.380 -2.684
N 0.040 -1.101 -1.556
H 0.043 0.223 2.878

**O/N=C/n1cnc2cccnc21**

conformer,shape,relative energy (kJ/mol)
1,H13-O1-N2-C3 -180°; N2-C3-N4-C5 0°,0.00
2,H13-O1-N2-C3 180°; N2-C3-N4-C5 180°,18.72

18
O/N=C/n1cnc2cccnc21 conformer 1, 0.00 kJ/mol
O 1.990 -0.866 3.729
N 0.785 -0.591 3.074
C 1.000 -0.426 1.832
N -0.065 -0.142 0.985
C -1.405 -0.001 1.292
N -2.157 0.265 0.262
C -1.278 0.309 -0.812
C -1.476 0.546 -2.165
C -0.340 0.511 -2.965
C 0.918 0.247 -2.408
N 1.136 0.014 -1.108
C 0.033 0.057 -0.381
H 1.711 -0.970 4.641
H 1.971 -0.491 1.355
H -1.745 -0.112 2.307
H -2.458 0.744 -2.567
H -0.412 0.686 -4.028
H 1.792 0.221 -3.043

18
O/N=C/n1cnc2cccnc21 conformer 2, 18.72 kJ/mol
O 2.410 1.945 2.711
N 1.694 1.067 1.884
C 0.936 1.750 1.126
N 0.099 1.151 0.191
C -0.735 1.872 -0.643
N -1.446 1.148 -1.455
C -1.075 -0.156 -1.158
C -1.495 -1.365 -1.695
C -0.914 -2.506 -1.159
C 0.039 -2.402 -0.138
N 0.461 -1.252 0.396
C -0.112 -0.185 -0.134
H 2.939 1.340 3.236
H 0.891 2.833 1.160
H -0.760 2.948 -0.588
H -2.231 -1.406 -2.484
H -1.187 -3.485 -1.523
H 0.486 -3.298 0.271

**CSCOC(=S)CSC**

conformer,shape,relative energy (kJ/mol)
1,C1-S2-C3-O4 69°; S2-C3-O4-C5 -171°; C3-O4-C5-S6 -5°; O4-C5-C7-S8 -78°; C5-C7-S8-C9 -74°,0.00
2,C1-S2-C3-O4 69°; S2-C3-O4-C5 -176°; C3-O4-C5-S6 -5°; O4-C5-C7-S8 -80°; C5-C7-S8-C9 -74°,0.01
3,C1-S2-C3-O4 -71°; S2-C3-O4-C5 -177°; C3-O4-C5-S6 -3°; O4-C5-C7-S8 -82°; C5-C7-S8-C9 -77°,2.70
4,C1-S2-C3-O4 -75°; S2-C3-O4-C5 166°; C3-O4-C5-S6 4°; O4-C5-C7-S8 64°; C5-C7-S8-C9 -87°,4.13
5,C1-S2-C3-O4 71°; S2-C3-O4-C5 178°; C3-O4-C5-S6 2°; O4-C5-C7-S8 77°; C5-C7-S8-C9 -81°,4.46

19
CSCOC(=S)CSC conformer 1, 0.00 kJ/mol
C -1.436 2.756 0.006
S 0.280 3.291 -0.123
C 1.062 1.817 0.486
O 0.891 0.763 -0.478
C 1.248 -0.468 -0.123
S 1.980 -0.888 1.275
C 0.848 -1.444 -1.188
S -0.921 -1.823 -1.085
C -0.929 -2.876 0.375
H -2.051 3.572 -0.363
H -1.604 1.872 -0.604
H -1.696 2.553 1.043
H 2.123 2.016 0.624
H 0.632 1.494 1.432
H 0.999 -0.999 -2.170
H 1.426 -2.359 -1.096
H -0.291 -3.744 0.223
H -0.605 -2.331 1.258
H -1.957 -3.204 0.508

19
CSCOC(=S)CSC conformer 2, 0.01 kJ/mol
C -1.389 -1.853 -2.201
S 0.006 -1.176 -3.120
C 0.333 0.237 -2.096
O 0.852 -0.211 -0.831
C 1.091 0.707 0.101
S 0.949 2.323 -0.088
C 1.484 0.042 1.385
S 0.022 -0.554 2.274
C -0.633 1.005 2.893
H -1.680 -2.775 -2.698
H -1.096 -2.073 -1.178
H -2.227 -1.160 -2.212
H 1.071 0.865 -2.591
H -0.568 0.821 -1.913
H 2.080 -0.844 1.173
H 2.043 0.731 2.012
H -1.511 0.749 3.481
H 0.095 1.500 3.531
H -0.922 1.665 2.079

19
CSCOC(=S)CSC conformer 3, 2.70 kJ/mol
C 3.658 0.352 -0.712
S 2.539 -0.430 -1.888
C 1.050 0.446 -1.479
O 0.578 0.012 -0.191
C -0.564 0.531 0.254
S -1.453 1.675 -0.501
C -0.953 -0.119 1.547
S -1.780 -1.702 1.244
C -3.403 -1.115 0.732
H 3.329 0.167 0.306
H 4.635 -0.101 -0.858
H 3.728 1.421 -0.901
H 0.298 0.218 -2.233
H 1.210 1.523 -1.449
H -1.607 0.534 2.118
H -0.060 -0.356 2.123
H -3.879 -0.554 1.534
H -3.992 -2.003 0.515
H -3.335 -0.500 -0.161

19
CSCOC(=S)CSC conformer 4, 4.13 kJ/mol
C 2.048 -1.713 -0.407
S 2.617 -0.319 0.586
C 1.177 -0.127 1.610
O 0.130 0.483 0.833
C -1.112 0.453 1.315
S -1.560 -0.131 2.769
C -2.063 1.045 0.315
S -2.153 0.085 -1.218
C -0.789 0.808 -2.148
H 2.820 -1.914 -1.145
H 1.909 -2.592 0.217
H 1.120 -1.466 -0.917
H 0.823 -1.086 1.985
H 1.423 0.518 2.451
H -3.060 1.063 0.743
H -1.756 2.064 0.072
H -0.775 0.302 -3.111
H 0.160 0.656 -1.642
H -0.960 1.870 -2.309